# Calculated reaction energies (gas phase, 298.15 K, from a machine-learned potential, ±2 kJ/mol)

reaction	type	heat of reaction (kJ/mol)	Gibbs energy of reaction (kJ/mol)
CCC(C)(C)CS(C)=O + water, O → CCC(C)(C)CSC + hydrogen peroxide, OO	reverse of the oxidation of the sulfur atom with hydrogen peroxide	219.5	212.1
ethane, CC + CCC(C)CSC → CCC(C)(C)CSC + methane, C	reverse of the exchange of groups with methane	-17.2	-10.2
CCC(C)(C)CSCCl + hydrogen chloride, Cl → CCC(C)(C)CSC + chlorine, ClCl	reverse of the chlorination of a saturated carbon	119.1	115.6
CCC(C)C + CCSC → CCC(C)(C)CSC + methane, C	reverse of the exchange of groups with methane	-18.1	-5.7